Calculated conformers (gas phase, atoms numbered as in the SMILES, hydrogens last, machine-learned potential, ±0.1 kcal/mol)

**c1[nH]nnc1NCC1CCCCC1**

| conformer | shape | ΔE (kcal/mol) |
| --- | --- | --- |
| 1 | N4-C5-N6-C7 154°; C5-N6-C7-C8 -64°; N6-C7-C8-C9 -64°; C7 on C8 axial | 0.00 |
| 2 | N4-C5-N6-C7 -162°; C5-N6-C7-C8 177°; N6-C7-C8-C9 -66°; C7 on C8 axial | 0.20 |
| 3 | N4-C5-N6-C7 -22°; C5-N6-C7-C8 -65°; N6-C7-C8-C9 -62°; C7 on C8 axial | 0.57 |
| 4 | N4-C5-N6-C7 152°; C5-N6-C7-C8 110°; N6-C7-C8-C9 63°; C7 on C8 axial | 2.81 |
| 5 | N4-C5-N6-C7 -20°; C5-N6-C7-C8 169°; N6-C7-C8-C9 67°; C7 on C8 axial | 4.02 |

**c1[nH]nnc1O[C@H]1CCC[C@H]2NCSC[C@@H]2NC1**

| conformer | shape | ΔE (kcal/mol) |
| --- | --- | --- |
| 1 | N4-C5-O6-C7 -2°; C5-O6-C7-C8 160°; C10 on C11 equatorial; N17 on C16 equatorial | 0.00 |
| 2 | N4-C5-O6-C7 1°; C5-O6-C7-C8 159°; C10 on C11 equatorial; N17 on C16 equatorial | 0.17 |
| 3 | N4-C5-O6-C7 -23°; C5-O6-C7-C8 -60°; C10 on C11 equatorial; N17 on C16 equatorial | 2.31 |
| 4 | N4-C5-O6-C7 176°; C5-O6-C7-C8 157°; C10 on C11 equatorial; N17 on C16 equatorial | 2.96 |
| 5 | N4-C5-O6-C7 -178°; C5-O6-C7-C8 79°; C10 on C11 equatorial; N17 on C16 equatorial | 3.23 |

**c1[nH]nnc1O[C@H]1CCC[C@@H]2NCSC[C@H]2NC1**

| conformer | shape | ΔE (kcal/mol) |
| --- | --- | --- |
| 1 | N4-C5-O6-C7 2°; C5-O6-C7-C8 158°; C10 on C11 equatorial; N17 on C16 equatorial | 0.00 |
| 2 | N4-C5-O6-C7 1°; C5-O6-C7-C8 81°; C10 on C11 equatorial; N17 on C16 equatorial | 1.70 |
| 3 | N4-C5-O6-C7 1°; C5-O6-C7-C8 156°; C10 on C11 equatorial; N17 on C16 equatorial | 1.84 |
| 4 | N4-C5-O6-C7 -177°; C5-O6-C7-C8 78°; C10 on C11 equatorial; N17 on C16 equatorial | 2.07 |
| 5 | N4-C5-O6-C7 -8°; C5-O6-C7-C8 -62°; C10 on C11 equatorial; N17 on C16 equatorial | 3.09 |